Distorted molecules, computed positions (Å) and forces (kJ/mol/Å, ±0.9). Atoms in the order of the SMILES, hydrogens last

CS(=O)(=O)/C=C\Br:

Energy above the relaxed shape: 82.6 kJ/mol

atom	x (Å)	y (Å)	z (Å)	Fx (kJ/mol/Å)	Fy (kJ/mol/Å)	Fz (kJ/mol/Å)
C1	-0.009	-1.515	0.687	-249.8	-31.6	-293.4
S2	-0.328	-0.508	-0.836	768.9	-405.6	-29.2
O3	-1.639	-0.257	-1.040	-603.8	122.8	-41.3
O4	0.471	-1.111	-1.906	-108.5	17.3	99.2
C5	0.613	0.866	-0.528	-101.5	400.1	208.4
C6	0.231	1.913	0.269	-79.6	-187.3	58.7
Br7	-1.271	1.803	1.558	102.4	10.2	-108.6
H8	1.022	-1.624	0.790	144.6	-24.1	21.0
H9	-0.569	-2.451	0.449	69.7	50.7	33.0
H10	-0.511	-0.995	1.439	-47.8	65.4	148.1
H11	1.457	1.064	-1.127	78.4	-27.3	-68.7
H12	0.751	2.832	0.454	26.9	9.5	-27.1

CN(CCCl)C(=O)CCO:

Energy above the relaxed shape: 449.7 kJ/mol

atom	x (Å)	y (Å)	z (Å)	Fx (kJ/mol/Å)	Fy (kJ/mol/Å)	Fz (kJ/mol/Å)
C1	-0.496	-1.288	1.367	38.9	-289.2	186.6
N2	0.416	-0.637	0.521	-186.2	194.3	-390.9
C3	1.859	-0.675	0.718	-575.0	801.5	275.1
C4	2.252	0.617	1.380	680.5	-565.7	122.4
Cl5	1.626	0.787	2.907	-131.7	50.7	250.1
C6	-0.096	0.094	-0.606	369.2	48.0	235.5
O7	0.731	0.723	-1.331	-166.7	-129.6	71.8
C8	-1.538	0.215	-0.704	-126.8	-361.3	-673.4
C9	-1.958	1.103	-2.048	224.5	-1.5	312.7
O10	-1.368	0.632	-3.218	413.1	114.1	163.0
H11	-0.015	-2.244	1.865	-79.9	153.1	-122.0
H12	-0.755	-0.710	2.215	-32.7	83.4	87.1
H13	-1.435	-1.580	0.895	38.4	-12.5	-19.0
H14	1.875	-1.400	1.271	155.9	-750.1	602.0
H15	2.180	-0.861	-0.122	413.1	-126.9	-809.0
H16	3.530	0.456	1.538	-332.0	99.3	-67.1
H17	2.036	1.319	0.757	-98.0	459.5	-322.4
H18	-2.116	0.464	0.064	-160.7	147.8	346.7
H19	-1.981	-0.936	-0.914	116.9	259.6	21.4
H20	-1.584	2.116	-1.686	-53.1	-74.1	-101.4
H21	-3.005	1.100	-2.102	-131.9	-1.3	-29.7
H22	-0.293	0.822	-2.911	-376.0	-99.0	-140.0

C[Si](C)(C)[C@H]1C(=O)NC(=O)[C@@H]1C=O:

Energy above the relaxed shape: 1101.1 kJ/mol

atom	x (Å)	y (Å)	z (Å)	Fx (kJ/mol/Å)	Fy (kJ/mol/Å)	Fz (kJ/mol/Å)
C1	-1.278	1.125	-1.854	565.5	538.0	1200.9
Si2	-0.593	-0.287	-1.061	-231.3	-334.4	51.1
C3	0.940	-0.842	-1.883	-186.0	-351.4	27.0
C4	-2.135	-1.635	-0.993	843.9	29.8	-483.4
C5	-0.206	-0.139	0.743	-608.3	1077.6	-50.1
C6	0.490	-1.025	1.343	25.5	-1665.2	435.0
O7	0.163	-2.346	1.496	29.9	475.7	-107.8
N8	1.663	-0.779	1.833	292.0	100.3	125.7
C9	1.779	0.590	1.656	2383.5	-795.0	1020.3
O10	3.023	1.059	2.061	-565.4	-102.3	-190.0
C11	0.852	1.192	1.227	-1368.8	420.4	-1392.6
C12	0.228	2.174	1.932	152.4	677.5	170.4
O13	-0.923	2.407	2.097	-147.6	-43.6	35.8
H14	-0.561	2.059	-1.764	-54.0	-172.0	-90.5
H15	-1.957	1.640	-1.133	-40.7	-87.3	-27.1
H16	-1.678	1.114	-2.641	-525.8	-49.2	-1108.4
H17	1.682	-0.143	-1.774	195.4	138.6	2.1
H18	1.188	-1.852	-1.411	14.4	131.7	-54.5
H19	0.680	-1.061	-2.921	36.5	23.3	-8.1
H20	-2.982	-1.329	-0.695	-577.3	163.7	245.7
H21	-1.658	-2.533	-0.824	34.8	-205.0	252.0
H22	-2.109	-1.946	-2.050	-101.8	101.0	-68.3
H23	-1.257	0.321	1.373	264.7	-185.1	-174.1
H24	2.338	-1.560	2.302	-220.2	287.2	-159.2
H25	1.118	1.622	0.061	-41.9	-36.3	305.3
H26	1.083	3.016	2.138	-169.4	-137.7	43.0

C#CC/C(CN)=N/C:

Energy above the relaxed shape: 97.6 kJ/mol

atom	x (Å)	y (Å)	z (Å)	Fx (kJ/mol/Å)	Fy (kJ/mol/Å)	Fz (kJ/mol/Å)
C1	-1.046	-2.399	-1.804	-54.1	153.5	255.2
C2	-1.306	-1.695	-0.808	137.6	-266.5	-453.7
C3	-1.616	-0.739	0.189	-200.1	-113.0	156.0
C4	-0.536	0.147	0.554	407.4	169.5	244.4
C5	0.180	0.877	-0.677	-94.9	-146.9	185.6
N6	1.385	0.159	-1.022	204.8	196.1	-152.7
N7	-0.042	0.177	1.823	-162.1	11.3	-426.7
C8	1.095	1.105	2.022	-296.1	74.0	336.1
H9	-0.796	-3.097	-2.580	-13.3	24.6	28.1
H10	-1.928	-1.353	1.047	3.4	53.0	21.4
H11	-2.507	-0.215	-0.142	-13.6	40.0	-1.2
H12	0.444	1.868	-0.384	26.8	66.3	27.2
H13	-0.523	0.956	-1.471	-76.3	-0.9	-74.7
H14	1.266	-0.750	-1.435	-50.5	-4.6	-7.1
H15	1.891	0.779	-1.755	-90.0	-162.9	155.3
H16	1.921	0.842	1.480	201.6	-65.0	-129.0
H17	1.261	1.019	3.164	22.1	46.3	-187.8
H18	0.760	2.148	1.786	47.3	-74.9	23.7